**Computed enthalpies of isomers (gas phase, 298.15 K, from a machine-learned potential, ±0.3 kcal/mol)**

**C6H9NO3**

| isomer | relative enthalpy (kcal/mol) |
| --- | --- |
| C[C@@H]1COC(=O)[C@@H]1C(N)=O | 1.1 |
| C[C@@H]1COC(=O)[C@H]1C(N)=O | 0.0 |

**C16H19ClN4O3**

| isomer | relative enthalpy (kcal/mol) |
| --- | --- |
| CC(C)(CCCO)Cc1ccc(Cl)cc1/N=C\C(=O)c1nnno1 | 7.9 |
| CC(C)(CCCO)Cc1ccc(Cl)cc1/N=C/C(=O)c1nnno1 | 0.0 |

**C10H16F4NOPS**

| isomer | relative enthalpy (kcal/mol) |
| --- | --- |
| NC(=O)C[P@@](CF)[C@@H]1CCC[C@@H](C(F)(F)F)[C@H]1S | 3.3 |
| NC(=O)C[P@@](CF)[C@H]1CCC[C@@H](C(F)(F)F)[C@@H]1S | 1.9 |
| NC(=O)C[P@@](CF)[C@@H]1CCC[C@H](C(F)(F)F)[C@@H]1S | 0.0 |

**C11H14N6O4S2**

| isomer | relative enthalpy (kcal/mol) |
| --- | --- |
| CN1CSC[C@@H](/C=C(/NS(=O)(=O)c2cnno2)c2nnco2)C1 | 2.3 |
| CN1CSC[C@@H](/C=C(\NS(=O)(=O)c2cnno2)c2nnco2)C1 | 0.0 |